Geometry (computed, gas phase, Å, at the energy minimum)

33
C13H16O4
C -0.4972 -1.8284 1.0109
H -0.2189 -3.3774 2.4632
C 0.6343 -3.5944 -0.7941
H 1.0778 -4.2770 -1.5078
H 2.0346 -0.0521 -0.8332
H -0.9416 -1.1425 1.7220
H 0.3575 -2.0431 -2.2488
C -0.0907 -3.0898 1.4274
C 0.2275 -2.3319 -1.2132
H 2.2587 1.6922 -0.6300
C -0.4262 5.1990 0.2746
O -0.2760 2.3187 -0.5624
C 1.5828 0.9242 -0.9990
H -0.0144 7.0075 0.0732
H 0.0626 -6.0742 0.8653
O 0.6056 4.9495 0.8335
C -0.7503 -0.0475 -0.7431
H -1.7197 0.1997 -0.3104
C 0.4802 -3.9940 0.5316
H 1.1827 -5.3710 2.0253
C 0.2573 1.0007 -0.2817
H -1.7715 4.2815 -1.0842
C -1.5301 4.2174 -0.0248
H 1.7228 -5.7427 0.3867
H -2.4092 4.4982 0.5506
C -0.3443 -1.4314 -0.3180
H -0.8395 0.0072 -1.8298
C 0.8879 -5.3699 0.9774
H 1.4421 1.0659 -2.0704
C -1.1196 2.8159 0.3462
H 0.3911 0.9239 0.7966
O -1.5037 2.2346 1.3278
O -0.7527 6.4311 -0.1614

Structure: Cc1ccc(C[C@@H](C)OC(=O)CC(=O)O)cc1